## Electron affinities of radicals (calculated, isolated molecules, 298.15 K, from a machine-learned potential, ±0.5 kcal/mol)

radical: anion, electron affinity (kcal/mol)
CN(C)c1ccc(C([NH])=O)cn1: CN(C)c1ccc(C([NH-])=O)cn1, 69.0
CN(C)c1ccc(C([NH])=O)nc1: CN(C)c1ccc(C([NH-])=O)nc1, 63.6